## Conformers (calculated, isolated molecules, atoms numbered as in the SMILES, hydrogens last, ±0.4 kJ/mol)

### CO[C@@H]1CNCC[C@@H]2CN(C(=O)CC3CCCCC3)C[C@H](NO)[C@H]21

conformer,shape,energy above the lowest (kJ/mol)
1,C1-O2-C3-C4 -83°; C9-N10-C11-O12 -4°; N10-C11-C13-C14 -82°; C11-C13-C14-C15 -179°; C20-C21-N22-O23 -73°; C13 on C14 axial; hydrogen bond N22-H···O2 1.98 Å,0.00
2,C1-O2-C3-C4 53°; C9-N10-C11-O12 -169°; N10-C11-C13-C14 -90°; C11-C13-C14-C15 -65°; C20-C21-N22-O23 63°; hydrogen bond O23-H···O12 1.94 Å,16.62
3,C1-O2-C3-C4 -82°; C9-N10-C11-O12 -2°; N10-C11-C13-C14 74°; C11-C13-C14-C15 -179°; C20-C21-N22-O23 75°; hydrogen bond N22-H···O2 2.09 Å,16.88
4,C1-O2-C3-C4 -79°; C9-N10-C11-O12 -1°; N10-C11-C13-C14 85°; C11-C13-C14-C15 60°; C20-C21-N22-O23 -174°; C13 on C14 axial,20.53
5,C1-O2-C3-C4 -80°; C9-N10-C11-O12 -172°; N10-C11-C13-C14 84°; C11-C13-C14-C15 60°; C20-C21-N22-O23 -66°; C13 on C14 axial,28.65

### CO[C@@H]1CNCCC[C@@]1(C)SC(F)(F)F

conformer,shape,energy above the lowest (kJ/mol)
1,C1-O2-C3-C4 -72°; C8-C9-S11-C12 173°; C9-S11-C12-F13 47°; hydrogen bond N5-H···O2 2.22 Å,0.00
2,C1-O2-C3-C4 -73°; C8-C9-S11-C12 -72°; C9-S11-C12-F13 49°; hydrogen bond N5-H···O2 2.24 Å,0.87
3,C1-O2-C3-C4 -95°; C8-C9-S11-C12 43°; C9-S11-C12-F13 49°,1.15
4,C1-O2-C3-C4 -91°; C8-C9-S11-C12 -83°; C9-S11-C12-F13 169°,4.94
5,C1-O2-C3-C4 -90°; C8-C9-S11-C12 -82°; C9-S11-C12-F13 50°,8.03

### CO[C@@H]1CNCCC[C@]1(C)SC(F)(F)F

conformer,shape,energy above the lowest (kJ/mol)
1,C1-O2-C3-C4 -84°; C8-C9-S11-C12 45°; C9-S11-C12-F13 170°,0.00
2,C1-O2-C3-C4 -85°; C8-C9-S11-C12 88°; C9-S11-C12-F13 -170°,4.47
3,C1-O2-C3-C4 -86°; C8-C9-S11-C12 -175°; C9-S11-C12-F13 74°,5.33
4,C1-O2-C3-C4 -76°; C8-C9-S11-C12 172°; C9-S11-C12-F13 47°,6.24

### COC1CNCNC1

conformer,shape,energy above the lowest (kJ/mol)
1,C1-O2-C3-C4 167°; O2 on C3 equatorial,0.00
2,C1-O2-C3-C4 -56°; O2 on C3 axial,1.99
3,C1-O2-C3-C4 -161°; O2 on C3 axial,6.28
4,C1-O2-C3-C4 -56°; O2 on C3 equatorial,11.11
5,C1-O2-C3-C4 162°; O2 on C3 equatorial,11.93

### COC1CNNC1

conformer,shape,energy above the lowest (kJ/mol)
1,C1-O2-C3-C4 -79°,0.00
2,C1-O2-C3-C4 70°,8.14
3,C1-O2-C3-C4 67°,9.86
4,C1-O2-C3-C4 51°,14.18